# Bond dissociation enthalpies, calculated (isolated molecules, 298.15 K, some bonds left out, ±2 kJ/mol)

## O=C(CCl)Oc1ccccc1

bond	radicals formed	bond dissociation enthalpy (kJ/mol)
C-Cl	[CH2]C(=O)Oc1ccccc1 + [Cl]	318.4
C-O	O=[C]CCl + [O]c1ccccc1	311.5
C-O	[O]C(=O)CCl + [c]1ccccc1	422.1
C-H	O=C([CH]Cl)Oc1ccccc1 + [H]	382.5
C-H	O=C(CCl)Oc1[c]cccc1 + [H]	480.3
C-H	O=C(CCl)Oc1c[c]ccc1 + [H]	473.0
C-H	O=C(CCl)Oc1cc[c]cc1 + [H]	474.8

## Cc1coc(F)n1

bond	radicals formed	bond dissociation enthalpy (kJ/mol)
C-C	[CH3] + Fc1n[c]co1	471.9
C-F	Cc1co[c]n1 + [F]	549.5
C-H	[CH2]c1coc(F)n1 + [H]	380.1
C-H	Cc1[c]oc(F)n1 + [H]	511.6

## C=CC(O)C=CC=O

bond	radicals formed	bond dissociation enthalpy (kJ/mol)
C-C	[CH]=C + O=CC=C[CH]O	290.6
C-O	C=C[CH]C=CC=O + [OH]	286.1
C-C	C=C[CH]O + [CH]=CC=O	348.1
C-C	[CH]=CC(O)C=C + [CH]=O	410.7
C-H	[CH]=CC(O)C=CC=O + [H]	468.1
C-H	C=[C]C(O)C=CC=O + [H]	461.9
C-H	C=C[C](O)C=CC=O + [H]	281.9
O-H	C=CC([O])C=CC=O + [H]	452.7
C-H	C=CC(O)[C]=CC=O + [H]	458.1
C-H	C=CC(O)C=[C]C=O + [H]	462.8
C-H	C=CC(O)C=C[C]=O + [H]	378.2

## c1cc(C2CC2)[nH]n1

bond	radicals formed	bond dissociation enthalpy (kJ/mol)
C-C	[c]1ccn[nH]1 + [CH]1CC1	501.0
C-H	[c]1cc(C2CC2)[nH]n1 + [H]	488.9
C-H	[c]1cn[nH]c1C1CC1 + [H]	503.2
C-H	c1cc([C]2CC2)[nH]n1 + [H]	409.5
C-H	[CH]1CC1c1ccn[nH]1 + [H]	453.6
N-H	C1=N[N]C(C2CC2)=C1 + [H]	428.2

## N#CC(N)Cc1ccccc1

bond	radicals formed	bond dissociation enthalpy (kJ/mol)
C-C	[C]#N + N[CH]Cc1ccccc1	471.2
C-N	N#C[CH]Cc1ccccc1 + [NH2]	332.2
C-C	N#C[CH]N + [CH2]c1ccccc1	264.2
C-C	[CH2]C(N)C#N + [c]1ccccc1	440.4
C-H	N#C[C](N)Cc1ccccc1 + [H]	347.6
N-H	N#CC([NH])Cc1ccccc1 + [H]	433.3
C-H	N#CC(N)[CH]c1ccccc1 + [H]	385.2
C-H	N#CC(N)Cc1[c]cccc1 + [H]	472.4
C-H	N#CC(N)Cc1c[c]ccc1 + [H]	471.5
C-H	N#CC(N)Cc1cc[c]cc1 + [H]	472.6

## C=CCC(N)C(=O)NCN(C)C

bond	radicals formed	bond dissociation enthalpy (kJ/mol)
C-C	[CH]=C + [CH2]C(N)C(=O)NCN(C)C	428.8
C-C	[CH2]C=C + CN(C)CNC(=O)[CH]N	255.4
C-N	C=CC[CH]C(=O)NCN(C)C + [NH2]	355.7
C-C	C=CC[CH]N + CN(C)CN[C]=O	347.1
C-N	C=CCC(N)[C]=O + CN(C)C[NH]	416.9
C-N	C=CCC(N)C([NH])=O + [CH2]N(C)C	391.7
C-N	[CH2]NC(=O)C(N)CC=C + C[N]C	315.8
C-N	C=CCC(N)C(=O)NC[N]C + [CH3]	338.5
C-H	[CH]=CCC(N)C(=O)NCN(C)C + [H]	463.6
C-H	C=[C]CC(N)C(=O)NCN(C)C + [H]	453.3
C-H	C=C[CH]C(N)C(=O)NCN(C)C + [H]	372.6
C-H	C=CC[C](N)C(=O)NCN(C)C + [H]	353.4
N-H	C=CCC([NH])C(=O)NCN(C)C + [H]	421.4
N-H	C=CCC(N)C(=O)[N]CN(C)C + [H]	465.1
C-H	C=CCC(N)C(=O)N[CH]N(C)C + [H]	396.0
C-H	[CH2]N(C)CNC(=O)C(N)CC=C + [H]	400.0